**Reaction energies, computed (gas phase, 298.15 K, ±3 kJ/mol)**

reaction: type; reaction enthalpy (kJ/mol); Gibbs energy of reaction (kJ/mol)
CNCc1ncns1 + nitric acid (O[N+](=O)[O-]) → CNCc1nc([N+](=O)[O-])ns1 + water (O): nitration of the aromatic ring with nitric acid; -85.3; -80.5
CNCc1ncns1 + chlorine (ClCl) → ClCNCc1ncns1 + hydrogen chloride (Cl): chlorination of a saturated carbon; -135.6; -133.5
CNCc1ncns1 + chlorine (ClCl) → CNCc1nc(Cl)ns1 + hydrogen chloride (Cl): chlorination of the aromatic ring; -110.8; -109.0
CNCc1ncns1 + chlorine (ClCl) → CNC(Cl)c1ncns1 + hydrogen chloride (Cl): chlorination of a saturated carbon; -133.6; -131.4
CNCc1ncsn1 + chlorine (ClCl) → CNC(Cl)c1ncsn1 + hydrogen chloride (Cl): chlorination of a saturated carbon; -127.6; -125.1
CNCc1ncsn1 + chlorine (ClCl) → ClCNCc1ncsn1 + hydrogen chloride (Cl): chlorination of a saturated carbon; -141.0; -138.4
CNCc1ncsn1 + nitric acid (O[N+](=O)[O-]) → CNCc1nsc([N+](=O)[O-])n1 + water (O): nitration of the aromatic ring with nitric acid; -87.6; -82.4
CNCc1ncsn1 + chlorine (ClCl) → CNCc1nsc(Cl)n1 + hydrogen chloride (Cl): chlorination of the aromatic ring; -111.4; -109.3
CNCc1nnc[nH]1 + chlorine (ClCl) → CNCc1nnc(Cl)[nH]1 + hydrogen chloride (Cl): chlorination of the aromatic ring; -109.7; -108.0
CNCc1nnc[nH]1 + chlorine (ClCl) → CNC(Cl)c1nnc[nH]1 + hydrogen chloride (Cl): chlorination of a saturated carbon; -130.4; -128.2
CNCc1nnc[nH]1 + methane (C) → dimethylamine (CNC) + Cc1nnc[nH]1: exchange of groups with methane; 22.9; 13.2
CNCc1nnc[nH]1 + nitric acid (O[N+](=O)[O-]) → CNCc1nnc([N+](=O)[O-])[nH]1 + water (O): nitration of the aromatic ring with nitric acid; -97.1; -91.5
CNCc1nnc[nH]1 + chlorine (ClCl) → ClCNCc1nnc[nH]1 + hydrogen chloride (Cl): chlorination of a saturated carbon; -136.0; -133.5
CNCc1nnon1 + methane (C) → dimethylamine (CNC) + Cc1nnon1: exchange of groups with methane; 12.1; 3.5
CNCc1nnon1 + chlorine (ClCl) → CNC(Cl)c1nnon1 + hydrogen chloride (Cl): chlorination of a saturated carbon; -132.3; -129.6
CNCc1nnon1 + chlorine (ClCl) → ClCNCc1nnon1 + hydrogen chloride (Cl): chlorination of a saturated carbon; -136.4; -134.0
CNc1c(F)coc1F + chlorine (ClCl) → CNc1c(F)oc(Cl)c1F + hydrogen chloride (Cl): chlorination of the aromatic ring; -102.2; -100.5
CNc1c(F)coc1F + nitric acid (O[N+](=O)[O-]) → CNc1c(F)oc([N+](=O)[O-])c1F + water (O): nitration of the aromatic ring with nitric acid; -94.7; -89.2
CNc1c(F)coc1F + chlorine (ClCl) → Fc1coc(F)c1NCCl + hydrogen chloride (Cl): chlorination of a saturated carbon; -135.5; -131.9
CNc1c[nH]cn1 + chlorine (ClCl) → ClCNc1c[nH]cn1 + hydrogen chloride (Cl): chlorination of a saturated carbon; -138.4; -136.4
CNc1c[nH]cn1 + nitric acid (O[N+](=O)[O-]) → CNc1c[nH]c([N+](=O)[O-])n1 + water (O): nitration of the aromatic ring with nitric acid; -115.8; -110.1
CNc1c[nH]cn1 + chlorine (ClCl) → CNc1nc[nH]c1Cl + hydrogen chloride (Cl): chlorination of the aromatic ring; -105.8; -106.1
CNc1c[nH]cn1 + nitric acid (O[N+](=O)[O-]) → CNc1nc[nH]c1[N+](=O)[O-] + water (O): nitration of the aromatic ring with nitric acid; -148.0; -143.8
CNc1c[nH]cn1 + chlorine (ClCl) → CNc1c[nH]c(Cl)n1 + hydrogen chloride (Cl): chlorination of the aromatic ring; -115.4; -113.7
CNc1cc(C)on1 + nitric acid (O[N+](=O)[O-]) → CNc1noc(C)c1[N+](=O)[O-] + water (O): nitration of the aromatic ring with nitric acid; -125.7; -120.6
CNc1cc(C)on1 + chlorine (ClCl) → CNc1noc(C)c1Cl + hydrogen chloride (Cl): chlorination of the aromatic ring; -112.2; -111.3
CNc1cc(C)on1 + chlorine (ClCl) → Cc1cc(NCCl)no1 + hydrogen chloride (Cl): chlorination of a saturated carbon; -130.2; -128.4
CNc1cc(C)on1 + chlorine (ClCl) → CNc1cc(CCl)on1 + hydrogen chloride (Cl): chlorination of a saturated carbon; -98.9; -96.8
CNc1cc(F)ns1 + chlorine (ClCl) → Fc1cc(NCCl)sn1 + hydrogen chloride (Cl): chlorination of a saturated carbon; -126.6; -123.8
CNc1cc(F)ns1 + nitric acid (O[N+](=O)[O-]) → CNc1snc(F)c1[N+](=O)[O-] + water (O): nitration of the aromatic ring with nitric acid; -124.3; -119.1
CNc1cc(F)ns1 + chlorine (ClCl) → CNc1snc(F)c1Cl + hydrogen chloride (Cl): chlorination of the aromatic ring; -111.3; -109.9
CNc1cc[nH]c1 + nitric acid (O[N+](=O)[O-]) → CNc1c[nH]c([N+](=O)[O-])c1 + water (O): nitration of the aromatic ring with nitric acid; -134.2; -128.1
CNc1cc[nH]c1 + chlorine (ClCl) → CNc1c[nH]c(Cl)c1 + hydrogen chloride (Cl): chlorination of the aromatic ring; -115.0; -113.7
CNc1cc[nH]c1 + chlorine (ClCl) → CNc1cc[nH]c1Cl + hydrogen chloride (Cl): chlorination of the aromatic ring; -113.5; -113.9
CNc1cc[nH]c1 + nitric acid (O[N+](=O)[O-]) → CNc1cc[nH]c1[N+](=O)[O-] + water (O): nitration of the aromatic ring with nitric acid; -158.9; -153.1
CNc1cc[nH]c1 + chlorine (ClCl) → ClCNc1cc[nH]c1 + hydrogen chloride (Cl): chlorination of a saturated carbon; -119.7; -119.2
CNc1ccc(C)cc1 + chlorine (ClCl) → CNc1ccc(C)cc1Cl + hydrogen chloride (Cl): chlorination of the aromatic ring; -130.1; -127.7
CNc1ccc(C)cc1 + nitric acid (O[N+](=O)[O-]) → CNc1ccc(C)cc1[N+](=O)[O-] + water (O): nitration of the aromatic ring with nitric acid; -140.6; -134.5
CNc1ccc(C)cc1 + chlorine (ClCl) → CNc1ccc(C)c(Cl)c1 + hydrogen chloride (Cl): chlorination of the aromatic ring; -129.2; -124.9
CNc1ccc(C)cc1 + nitric acid (O[N+](=O)[O-]) → CNc1ccc(C)c([N+](=O)[O-])c1 + water (O): nitration of the aromatic ring with nitric acid; -125.6; -116.4
CNc1ccc(C)cc1 + chlorine (ClCl) → CNc1ccc(CCl)cc1 + hydrogen chloride (Cl): chlorination of a saturated carbon; -118.8; -115.2
CNc1ccc(C)cc1 + chlorine (ClCl) → Cc1ccc(NCCl)cc1 + hydrogen chloride (Cl): chlorination of a saturated carbon; -136.8; -134.3
CNc1ccc(F)[nH]1 + chlorine (ClCl) → Fc1ccc(NCCl)[nH]1 + hydrogen chloride (Cl): chlorination of a saturated carbon; -142.1; -138.9
CNc1ccc(F)[nH]1 + nitric acid (O[N+](=O)[O-]) → CNc1cc([N+](=O)[O-])c(F)[nH]1 + water (O): nitration of the aromatic ring with nitric acid; -118.3; -112.6
CNc1ccc(F)[nH]1 + chlorine (ClCl) → CNc1[nH]c(F)cc1Cl + hydrogen chloride (Cl): chlorination of the aromatic ring; -116.0; -115.2
CNc1ccc(F)[nH]1 + chlorine (ClCl) → CNc1cc(Cl)c(F)[nH]1 + hydrogen chloride (Cl): chlorination of the aromatic ring; -107.0; -105.7
CNc1ccc(F)[nH]1 + nitric acid (O[N+](=O)[O-]) → CNc1[nH]c(F)cc1[N+](=O)[O-] + water (O): nitration of the aromatic ring with nitric acid; -149.3; -143.6
CNc1ccc(O)cc1 + nitric acid (O[N+](=O)[O-]) → CNc1ccc(O)cc1[N+](=O)[O-] + water (O): nitration of the aromatic ring with nitric acid; -138.0; -132.4
CNc1ccc(O)cc1 + nitric acid (O[N+](=O)[O-]) → CNc1ccc(O)c([N+](=O)[O-])c1 + water (O): nitration of the aromatic ring with nitric acid; -147.0; -138.3
CNc1ccc(O)cc1 + chlorine (ClCl) → CNc1ccc(O)c(Cl)c1 + hydrogen chloride (Cl): chlorination of the aromatic ring; -130.7; -127.7
CNc1ccc(O)cc1 + chlorine (ClCl) → CNc1ccc(O)cc1Cl + hydrogen chloride (Cl): chlorination of the aromatic ring; -127.8; -125.4
CNc1ccc(O)cc1 + chlorine (ClCl) → Oc1ccc(NCCl)cc1 + hydrogen chloride (Cl): chlorination of a saturated carbon; -137.7; -135.1